## Tautomers (computed, gas phase, 298.15 K, machine-learned potential, ±1.7 kJ/mol)

tautomer A,tautomer B,ΔH (A to B) (kJ/mol),ΔG (A to B) (kJ/mol),B at equilibrium (%)
CC(C=CO)C=CO,CC(CC=O)CC=O,-70.0,-71.1,>99
CC(C=CO)CC=O,CC(CC=O)CC=O,-21.4,-25.5,>99
CC(C=CO)CCO,CC(CC=O)CCO,-26.6,-27.9,>99
CC(C=CO)CS(C)(=O)=O,CC(CC=O)CS(C)(=O)=O,-39.9,-36.7,>99
CC(C=[N+]([O-])O)CC=O,CC(CC=O)C[N+](=O)[O-],-50.4,-48.7,>99
CC(C=CO)C[N+](=O)[O-],CC(CC=O)C[N+](=O)[O-],-29.5,-31.1,>99
CC(C=CO)C=[N+]([O-])O,CC(CC=O)C[N+](=O)[O-],-82.0,-84.3,>99